Computed tautomeric equilibria (isolated molecules, 298.15 K, ±2 kJ/mol)

tautomer A: tautomer B; ΔH (A to B) (kJ/mol); ΔG (A to B) (kJ/mol); B at equilibrium (%)
- N=C(O)CNS(=O)(=O)CC(=O)O: NC(=O)CNS(=O)(=O)CC(=O)O; -60.9; -61.4; >99
- NC(O)=CNS(=O)(=O)CC(=O)O: NC(=O)CNS(=O)(=O)CC(=O)O; -77.7; -79.0; >99
- NC(=O)CNS(=O)(=O)C=C(O)O: NC(=O)CNS(=O)(=O)CC(=O)O; -60.1; -62.3; >99
- N=C(O)CNS(=O)(=O)C=C(O)O: NC(=O)CNS(=O)(=O)CC(=O)O; -120.2; -122.8; >99